Bonds broken and formed, calculated (gas phase, 298.15 K, bond dissociation enthalpies in kJ/mol, ±2 kJ/mol)

CC(C)(C)c1nc(CO)cs1 + N (ammonia) → Nc1nc(CO)cs1 + CC(C)C (isobutane)
Broken: C-C in CC(C)(C)c1nc(CO)cs1 425.6, N-H in N (ammonia) 448.6
Formed: C-N in Nc1nc(CO)cs1 444.3, C-H in CC(C)C (isobutane) 404.9
ΔH = 874.2 - 849.2 = 25.0 kJ/mol